**Calculated bond lengths and angles (isolated molecules, atoms numbered as in the SMILES, hydrogens last)**

**C1NC[C@@H]2COCC[C@H]2N1**

{"bond": "C1-N2", "length_angstrom": 1.462}
{"bond": "N2-C3", "length_angstrom": 1.460}
{"bond": "C3-C4", "length_angstrom": 1.520}
{"bond": "C4-C5", "length_angstrom": 1.518}
{"bond": "C5-O6", "length_angstrom": 1.416}
{"bond": "O6-C7", "length_angstrom": 1.417}
{"bond": "C7-C8", "length_angstrom": 1.521}
{"bond": "C8-C9", "length_angstrom": 1.516}
{"bond": "C9-N10", "length_angstrom": 1.459}
{"bond": "N10-C1", "length_angstrom": 1.447}
{"bond": "C9-C4", "length_angstrom": 1.529}
{"bond": "C1-H11", "length_angstrom": 1.100}
{"bond": "C1-H12", "length_angstrom": 1.088}
{"bond": "N2-H13", "length_angstrom": 1.012}
{"bond": "C3-H14", "length_angstrom": 1.091}
{"bond": "C3-H15", "length_angstrom": 1.103}
{"bond": "C4-H16", "length_angstrom": 1.094}
{"bond": "C5-H17", "length_angstrom": 1.089}
{"bond": "C5-H18", "length_angstrom": 1.100}
{"bond": "C7-H19", "length_angstrom": 1.087}
{"bond": "C7-H20", "length_angstrom": 1.098}
{"bond": "C8-H21", "length_angstrom": 1.091}
{"bond": "C8-H22", "length_angstrom": 1.093}
{"bond": "C9-H23", "length_angstrom": 1.099}
{"bond": "N10-H24", "length_angstrom": 1.015}

{"angle": "N2-C1-N10", "value_degrees": 112.0}
{"angle": "C1-N2-C3", "value_degrees": 111.0}
{"angle": "N2-C3-C4", "value_degrees": 108.2}
{"angle": "C3-C4-C5", "value_degrees": 113.6}
{"angle": "C3-C4-C9", "value_degrees": 109.3}
{"angle": "C5-C4-C9", "value_degrees": 109.1}
{"angle": "C4-C5-O6", "value_degrees": 111.1}
{"angle": "C5-O6-C7", "value_degrees": 111.6}
{"angle": "O6-C7-C8", "value_degrees": 112.1}
{"angle": "C7-C8-C9", "value_degrees": 109.2}
{"angle": "C8-C9-N10", "value_degrees": 112.6}
{"angle": "C8-C9-C4", "value_degrees": 109.5}
{"angle": "N10-C9-C4", "value_degrees": 112.8}
{"angle": "C9-N10-C1", "value_degrees": 110.1}

**O=S(=O)(NC(F)F)c1ccc2ccccc2c1**

{"bond": "O1=S2", "length_angstrom": 1.422}
{"bond": "S2=O3", "length_angstrom": 1.424}
{"bond": "S2-N4", "length_angstrom": 1.649}
{"bond": "N4-C5", "length_angstrom": 1.412}
{"bond": "C5-F6", "length_angstrom": 1.362}
{"bond": "C5-F7", "length_angstrom": 1.347}
{"bond": "S2-C8", "length_angstrom": 1.757}
{"bond": "C8:C9", "length_angstrom": 1.415}
{"bond": "C9:C10", "length_angstrom": 1.368}
{"bond": "C10:C11", "length_angstrom": 1.419}
{"bond": "C11:C12", "length_angstrom": 1.416}
{"bond": "C12:C13", "length_angstrom": 1.371}
{"bond": "C13:C14", "length_angstrom": 1.413}
{"bond": "C14:C15", "length_angstrom": 1.370}
{"bond": "C15:C16", "length_angstrom": 1.416}
{"bond": "C16:C17", "length_angstrom": 1.416}
{"bond": "C17:C8", "length_angstrom": 1.370}
{"bond": "C16:C11", "length_angstrom": 1.419}
{"bond": "N4-H18", "length_angstrom": 1.011}
{"bond": "C5-H19", "length_angstrom": 1.085}
{"bond": "C9-H20", "length_angstrom": 1.081}
{"bond": "C10-H21", "length_angstrom": 1.082}
{"bond": "C12-H22", "length_angstrom": 1.082}
{"bond": "C13-H23", "length_angstrom": 1.081}
{"bond": "C14-H24", "length_angstrom": 1.080}
{"bond": "C15-H25", "length_angstrom": 1.082}
{"bond": "C17-H26", "length_angstrom": 1.081}

{"angle": "O1-S2-O3", "value_degrees": 123.0}
{"angle": "O1-S2-N4", "value_degrees": 104.7}
{"angle": "O1-S2-C8", "value_degrees": 108.0}
{"angle": "O3-S2-N4", "value_degrees": 105.5}
{"angle": "O3-S2-C8", "value_degrees": 108.2}
{"angle": "N4-S2-C8", "value_degrees": 106.2}
{"angle": "S2-N4-C5", "value_degrees": 120.7}
{"angle": "N4-C5-F6", "value_degrees": 112.0}
{"angle": "N4-C5-F7", "value_degrees": 108.7}
{"angle": "F6-C5-F7", "value_degrees": 105.9}
{"angle": "S2-C8-C9", "value_degrees": 118.9}
{"angle": "S2-C8-C17", "value_degrees": 119.4}
{"angle": "C9-C8-C17", "value_degrees": 121.8}
{"angle": "C8-C9-C10", "value_degrees": 119.1}